Distorted molecules: calculated positions (nm), displacements from the relaxed shape (nm), forces (kJ/mol/nm, ±9) and work on the way back, half of force times distance (kJ/mol); atoms in the order of the SMILES, hydrogens last

O=N[C@@H](F)CCCO:

O1: at (0.3045, -0.0084, -0.2021); moved by (0.0037, -0.0014, 0.0021); force (217, -37, -223); work (-0.2)
N2: at (0.1980, 0.0457, -0.2001); moved by (0.0026, -0.0031, -0.0114); force (-391, -413, 1404); work (7.9)
C3: at (0.1027, -0.0199, -0.0931); moved by (0.0005, 0.0026, 0.0043); force (-1238, -1515, -3437); work (9.7)
F4: at (0.1465, -0.1410, -0.0513); moved by (-0.0077, 0.0001, 0.0031); force (793, -326, 91); work (2.9)
C5: at (0.0728, 0.0656, 0.0187); moved by (0.0006, -0.0038, -0.0001); force (-497, 2554, 1638); work (5.1)
C6: at (-0.0287, 0.0067, 0.1254); moved by (-0.0083, 0.0009, 0.0035); force (6539, -293, -751); work (28.6)
C7: at (-0.1369, -0.0416, 0.0576); moved by (0.0126, 0.0051, -0.0053); force (-9182, -4046, 67); work (68.3)
O8: at (-0.2158, 0.0637, -0.0066); moved by (-0.0062, 0.0049, 0.0048); force (1291, -6, -198); work (4.5)
H9: at (0.0142, -0.0449, -0.1649); moved by (0.0007, -0.0023, -0.0070); force (1044, 730, 1342); work (5.2)
H10: at (0.0351, 0.1609, -0.0246); moved by (0.0080, 0.0011, -0.0029); force (-98, -536, 355); work (1.2)
H11: at (0.1624, 0.0960, 0.0736); moved by (-0.0044, -0.0011, 0.0079); force (216, -275, -237); work (1.3)
H12: at (-0.0453, 0.0802, 0.1958); moved by (-0.0014, -0.0004, -0.0019); force (-733, 1504, 1336); work (1.1)
H13: at (0.0304, -0.0755, 0.1763); moved by (0.0000, 0.0012, 0.0044); force (-948, 682, -503); work (0.7)
H14: at (-0.1321, -0.1385, -0.0039); moved by (-0.0025, -0.0059, -0.0020); force (717, 1712, 351); work (6.3)
H15: at (-0.2181, -0.0827, 0.1418); moved by (-0.0028, -0.0026, -0.0014); force (1863, 643, -1514); work (2.4)
H16: at (-0.2993, 0.0326, -0.0429); moved by (-0.0050, 0.0040, 0.0018); force (408, -380, 282); work (1.5)

Sum of the work: 146.4 kJ/mol. Energy above the relaxed shape: 146.9 kJ/mol

N#C[C@@H]1CCC1=O:

N1: at (-0.1127, 0.1468, -0.2226); moved by (0.0106, -0.0089, 0.0044); force (-14346, 15403, -14443); work (176.4)
C2: at (-0.0558, 0.0857, -0.1651); moved by (0.0018, 0.0047, 0.0029); force (15578, -16960, 15847); work (2.9)
C3: at (0.0306, -0.0095, -0.0759); moved by (0.0083, 0.0015, 0.0130); force (-3163, -2092, -6727); work (58.4)
C4: at (-0.0456, -0.0927, 0.0268); moved by (0.0103, -0.0053, 0.0044); force (-5741, 478, -1330); work (33.8)
C5: at (0.0007, 0.0019, 0.1315); moved by (-0.0109, 0.0037, -0.0013); force (8415, -4961, 512); work (55.4)
C6: at (0.0998, 0.0576, 0.0214); moved by (-0.0015, -0.0013, -0.0044); force (5468, 4440, 4621); work (17.2)
O7: at (0.2091, 0.1223, 0.0213); moved by (0.0101, -0.0046, -0.0049); force (-3944, -2258, 3); work (14.7)
H8: at (0.0858, -0.0747, -0.1435); moved by (0.0006, -0.0032, 0.0103); force (402, 433, -295); work (2.1)
H9: at (-0.1649, -0.0661, 0.0165); moved by (-0.0011, 0.0122, 0.0008); force (2580, -1215, -93); work (8.9)
H10: at (-0.0360, -0.2046, 0.0226); moved by (-0.0080, -0.0125, -0.0035); force (379, 1370, 495); work (10.9)
H11: at (-0.0526, 0.0688, 0.1738); moved by (0.0016, -0.0047, -0.0020); force (-3994, 3951, 2682); work (15.2)
H12: at (0.0720, -0.0534, 0.2113); moved by (0.0085, 0.0005, -0.0015); force (-1633, 1411, -1272); work (5.6)

Sum of the work: 401.3 kJ/mol. Energy above the relaxed shape: 369.7 kJ/mol

c1ccc(OC2=NNCC2)cc1:

C1: at (-0.1467, -0.3290, 0.0348); moved by (-0.0072, 0.0053, -0.0016); force (4492, 4330, -2970); work (2.3)
C2: at (-0.0887, -0.2909, -0.0922); moved by (-0.0076, -0.0054, -0.0120); force (1999, 5445, 7364); work (66.5)
C3: at (0.0009, -0.1656, -0.0780); moved by (0.0017, 0.0066, -0.0014); force (-1437, -3833, -2399); work (12.2)
C4: at (0.0323, -0.1087, 0.0390); moved by (0.0125, 0.0001, -0.0059); force (-6343, -5761, 2298); work (46.7)
O5: at (0.0994, -0.0058, 0.0519); moved by (-0.0063, -0.0062, -0.0024); force (6135, 5333, 1171); work (37.3)
C6: at (0.0743, 0.1065, -0.0155); moved by (0.0049, -0.0069, -0.0061); force (-1943, 1507, 1592); work (14.8)
N7: at (-0.0419, 0.1138, -0.0675); moved by (-0.0032, -0.0167, 0.0071); force (203, 4032, -2042); work (41.2)
N8: at (-0.0444, 0.2744, -0.1300); moved by (-0.0141, 0.0148, 0.0043); force (21543, -9317, 1476); work (217.7)
C9: at (0.0828, 0.3363, -0.0627); moved by (0.0172, -0.0014, -0.0091); force (-8202, -3612, 8250); work (105.5)
C10: at (0.1647, 0.2295, 0.0091); moved by (0.0006, 0.0000, 0.0199); force (-1803, -2958, -11785); work (117.8)
C11: at (-0.0360, -0.1533, 0.1599); moved by (0.0013, 0.0024, -0.0020); force (1951, 334, -1305); work (-3.0)
C12: at (-0.1078, -0.2699, 0.1547); moved by (0.0097, -0.0004, -0.0025); force (-968, 993, 313); work (5.3)
H13: at (-0.1884, -0.4152, 0.0390); moved by (0.0135, 0.0073, 0.0062); force (-3152, -5123, 229); work (39.3)
H14: at (-0.1034, -0.3418, -0.1750); moved by (-0.0053, -0.0060, -0.0007); force (-598, -1921, -3750); work (-8.7)
H15: at (0.0559, -0.1222, -0.1589); moved by (0.0116, 0.0104, 0.0075); force (-174, -181, -910); work (5.4)
H16: at (-0.1220, 0.2926, -0.1349); moved by (0.0013, -0.0063, -0.0028); force (-18010, 5210, 65); work (28.2)
H17: at (0.0996, 0.4115, -0.1177); moved by (-0.0102, -0.0056, -0.0046); force (2887, 4968, -3935); work (19.6)
H18: at (0.0290, 0.3783, 0.0370); moved by (0.0112, -0.0025, 0.0020); force (1118, 307, -1814); work (-4.1)
H19: at (0.2328, 0.2078, -0.0872); moved by (-0.0091, -0.0048, -0.0017); force (300, 70, 2535); work (3.7)
H20: at (0.2086, 0.2468, 0.0927); moved by (-0.0025, -0.0002, 0.0071); force (2488, 942, 4980); work (-14.5)
H21: at (-0.0061, -0.0942, 0.2467); moved by (0.0125, 0.0093, -0.0079); force (-496, -551, 135); work (6.2)
H22: at (-0.1559, -0.3066, 0.2429); moved by (0.0065, 0.0002, -0.0052); force (8, -213, 501); work (1.3)

Sum of the work: 740.7 kJ/mol. Energy above the relaxed shape: 735.0 kJ/mol